## Calculated geometry (gas phase, Å, at the energy minimum)

23
C7H12O4
C 0.60 0.98 -0.74
H -1.96 1.40 2.76
O 0.97 0.42 2.32
H 2.32 0.15 -1.82
O -0.68 -0.94 -1.11
C -1.27 0.65 3.15
C 0.11 -0.34 -0.18
C 1.24 1.39 -3.11
O -0.77 -0.05 0.97
H 1.15 1.49 0.05
H 1.55 -0.77 0.97
H -0.27 1.59 -0.99
H -1.79 -2.54 -1.59
H -1.73 -2.22 0.15
H 0.39 2.04 -3.26
C -1.15 -2.24 -0.77
H -1.85 -0.25 3.36
O 1.11 -1.20 0.22
H -0.32 -2.94 -0.67
H -0.79 1.01 4.06
C -0.22 0.34 2.13
C 1.47 0.80 -1.94
H 1.91 1.25 -3.95

Structure: C=CC[C@](O)(OC)OC(C)=O

36
C12H18F2N4
C 1.68 1.12 -2.47
C -0.44 -0.74 2.33
H -2.11 0.56 2.15
C 0.18 0.58 -0.52
H -2.12 -3.27 -3.16
C 0.06 -2.41 0.61
H 0.50 3.39 -0.14
H 2.55 0.74 -1.92
C 0.64 1.67 -1.49
N 0.57 -1.43 1.54
N -1.09 -2.87 -1.41
F 1.09 -0.62 4.10
H 1.66 3.58 -1.45
H -1.03 -1.44 2.94
C -1.65 -2.50 -2.56
H 1.07 0.20 -0.00
C 1.24 2.86 -0.74
F -0.59 0.78 4.12
C -1.42 0.06 1.47
H 0.92 0.90 2.82
H -2.02 -0.64 0.89
H -1.61 1.63 0.03
H 2.05 2.54 -0.08
N -1.11 -0.31 -2.35
H 1.28 0.31 -3.07
H -0.22 2.01 -2.06
H -0.29 1.87 1.15
C -0.46 -0.59 -1.22
C -0.50 -1.91 -0.71
H 2.03 1.90 -3.14
C 0.29 0.15 3.30
N -1.72 -1.27 -3.04
H 0.88 -3.09 0.35
H -0.73 -3.04 1.04
C -0.79 1.11 0.55
H 1.21 -1.89 2.17

Structure: CC(C)[C@H]1CC[C@H](C(F)F)NCc2ncnnc21

19
C5H10FNO2
H 0.73 0.17 -2.11
H 0.22 -1.67 0.70
C 1.72 -0.21 -1.87
H -2.59 0.90 1.39
C -0.75 -1.27 0.97
C 0.10 0.92 0.30
H 1.71 -0.02 1.38
O -0.10 2.11 0.11
H 2.46 0.58 -2.04
O 1.79 -0.66 -0.53
H -2.97 -0.23 0.08
C -2.29 0.56 0.40
H -2.34 1.39 -0.29
H 2.18 1.23 0.22
F -0.83 -1.23 2.36
H 1.95 -1.06 -2.50
H -1.55 -1.92 0.63
C 1.52 0.37 0.39
N -0.94 0.02 0.41

Structure: COCC(=O)N(C)CF

22
C8H12O2
C -3.18 -0.48 0.39
C 0.10 0.41 -1.02
H 1.52 0.77 -2.22
C 2.25 0.82 0.22
H 2.09 -1.21 -0.60
C 0.81 1.22 0.02
H 3.64 -0.88 0.34
H -3.58 -1.15 -0.37
C -1.05 -0.93 1.58
O 3.03 0.67 -0.98
H -3.63 -0.72 1.35
H 2.77 1.37 1.00
H 0.02 -1.08 1.60
H -3.48 0.53 0.10
H -1.60 -1.10 2.49
H 0.80 2.27 -0.31
O 0.58 0.55 -2.29
C 2.77 -0.49 -0.16
C -1.68 -0.59 0.44
H 0.28 1.16 0.96
H -1.43 -0.79 -1.72
C -0.99 -0.35 -0.83

Structure: C=C(C)/C=C(/O)C[C@H]1CO1

22
C8H12O2
C 0.64 -0.74 -0.57
H -1.77 1.52 -0.27
C 1.04 1.67 -0.12
H -0.68 -3.59 0.91
O -0.80 2.82 1.12
C -1.41 2.54 -0.16
C 0.44 -3.03 -1.32
H 0.17 -2.31 1.78
O -0.04 0.23 1.49
C 0.21 -2.12 -0.36
H 1.86 1.94 0.56
H -1.39 -1.97 1.07
H 1.13 -0.55 -1.52
C -0.46 -2.53 0.92
H -2.07 3.32 -0.52
H 1.46 1.64 -1.13
H 0.14 -4.06 -1.21
C 0.51 0.32 0.24
H 0.39 3.76 -0.35
H -0.31 1.12 1.75
C 0.02 2.78 -0.06
H 0.93 -2.75 -2.25

Structure: C=C(C)/C=C(\O)C[C@H]1CO1

34
C13H16F3NO
C -0.25 0.90 2.44
C -2.97 1.33 2.16
C 2.42 -1.15 -3.37
C 0.96 0.44 -2.15
H 0.16 -2.63 -3.56
C -2.18 1.20 1.02
H 0.49 -1.87 -0.59
H 1.87 0.82 -1.68
C -0.03 -1.60 -3.27
C -0.81 0.98 1.16
C -0.42 0.99 4.92
H 2.61 -2.18 -3.65
F 0.63 0.16 4.95
C -1.05 1.03 3.56
C -2.42 1.25 3.43
H 2.22 -1.50 -0.65
H 1.58 -2.92 -1.48
H -0.21 -1.01 -4.17
H -4.03 1.50 2.04
O -1.37 0.76 -1.70
C -0.24 0.70 -1.26
H 1.04 0.72 0.31
H 3.29 -0.77 -2.84
H 2.30 -0.56 -4.28
H 0.80 1.00 -3.07
C 1.37 -1.88 -1.23
H -3.04 1.35 4.31
H -2.61 1.26 0.04
C 1.17 -1.05 -2.49
N 0.07 0.83 0.07
H 0.81 0.72 2.55
F -1.28 0.58 5.86
F 0.03 2.19 5.29
H -0.94 -1.57 -2.67

Structure: CC(C)(C)CC(=O)Nc1cccc(C(F)(F)F)c1